Conformers (calculated, gas phase, atoms numbered as in the SMILES, hydrogens last, ±0.1 kcal/mol)

CC(C)(C)c1ccc2cc(Br)oc2c1

| conformer | shape | energy above the lowest (kcal/mol) |
| --- | --- | --- |
| 1 | C1-C2-C5-C6 180° | 0.00 |
| 2 | C1-C2-C5-C6 0° | 0.37 |

CC(C)(C)c1ccc2cc(C(C)(C)C)oc2c1

| conformer | shape | energy above the lowest (kcal/mol) |
| --- | --- | --- |
| 1 | C1-C2-C5-C6 -60°; C9-C10-C11-C12 0° | 0.00 |
| 2 | C1-C2-C5-C6 -123°; C9-C10-C11-C12 -121° | 0.34 |

CC(C)(C)c1ccc2cc(C(N)=O)oc2c1

| conformer | shape | energy above the lowest (kcal/mol) |
| --- | --- | --- |
| 1 | C1-C2-C5-C6 -180°; C9-C10-C11-N12 -180°; C10-C11-N12-H29 0° | 0.00 |
| 2 | C1-C2-C5-C6 -179°; C9-C10-C11-N12 -13°; C10-C11-N12-H29 -173° | 3.74 |
| 3 | C1-C2-C5-C6 2°; C9-C10-C11-N12 -13°; C10-C11-N12-H29 -173° | 4.22 |

CC(C)(C)c1ccc2cc(C=O)oc2c1

| conformer | shape | energy above the lowest (kcal/mol) |
| --- | --- | --- |
| 1 | C1-C2-C5-C6 -180°; C9-C10-C11-O12 0° | 0.00 |
| 2 | C1-C2-C5-C6 0°; C9-C10-C11-O12 0° | 0.53 |

CC(C)(C)c1ccc2cc(CO)oc2c1

| conformer | shape | energy above the lowest (kcal/mol) |
| --- | --- | --- |
| 1 | C1-C2-C5-C6 -180°; C9-C10-C11-O12 -114°; C10-C11-O12-H30 -56° | 0.00 |
| 2 | C1-C2-C5-C6 -2°; C9-C10-C11-O12 114°; C10-C11-O12-H30 56° | 0.38 |
| 3 | C1-C2-C5-C6 -121°; C9-C10-C11-O12 -113°; C10-C11-O12-H30 55° | 0.85 |
| 4 | C1-C2-C5-C6 -60°; C9-C10-C11-O12 0°; C10-C11-O12-H30 -179° | 1.42 |
| 5 | C1-C2-C5-C6 0°; C9-C10-C11-O12 -1°; C10-C11-O12-H30 177° | 1.76 |

CC(C)(C)c1ccc2cc(F)oc2c1

| conformer | shape | energy above the lowest (kcal/mol) |
| --- | --- | --- |
| 1 | C1-C2-C5-C6 180° | 0.00 |
| 2 | C1-C2-C5-C6 -1° | 0.30 |